Electron affinities of radicals (calculated, gas phase, 298.15 K, from a machine-learned potential, ±0.5 kcal/mol)

radical	anion	electron affinity (kcal/mol)
CCC[N]C(=O)OC[N+](=O)[O-]	CCC[N-]C(=O)OC[N+](=O)[O-]	75.3
CCC[N]C(=O)OCc1ccccc1	CCC[N-]C(=O)OCc1ccccc1	63.4
CCCOC(=O)[N]C	CCCOC(=O)[N-]C	59.7